Calculated electron affinities of radicals (gas phase, 298.15 K, from a machine-learned potential, ±0.02 eV)

radical: anion; electron affinity (eV)
CN(C)C1CCCCC1C[NH]: CN(C)C1CCCCC1C[NH-]; 0.746
CN(CC[NH])C(=O)CC(F)(F)F: CN(CC[NH-])C(=O)CC(F)(F)F; 1.582
[NH]c1ccsc1CCO: [NH-]c1ccsc1CCO; 1.793
Nc1ccsc1CC[O]: Nc1ccsc1CC[O-]; 2.545
CN(CCN)C(=O)[CH]C(F)(F)F: CN(CCN)C(=O)[CH-]C(F)(F)F; 2.626
N#Cc1nc(C([O])=O)cs1: N#Cc1nc(C(=O)[O-])cs1; 4.134